Calculated bonds broken and formed (isolated molecules, 298.15 K, bond dissociation enthalpies in kJ/mol, ±2 kJ/mol)

C=C(C=CC)C(C)C + hydrogen fluoride (F) -> CC=CF + C=CC(C)C; broken C-C in C=C(C=CC)C(C)C 469.9, F-H in hydrogen fluoride (F) 570.3; formed C-F in CC=CF 520.2, C-H in C=CC(C)C 451.4; ΔH 1040.2 - 971.6 = 68.6 kJ/mol